Tautomeric equilibria, calculated (isolated molecules, 298.15 K, machine-learned potential, ±1.9 kJ/mol):

tautomer A: tautomer B, ΔH (A to B) (kJ/mol), ΔG (A to B) (kJ/mol)
- COC(O)=CC#CC=C(O)O: COC(=O)CC#CCC(=O)O, -142, -143
- COC(O)=CC#CCC(=O)O: COC(=O)CC#CCC(=O)O, -68, -70
- COC(=O)CC#CC=C(O)O: COC(=O)CC#CCC(=O)O, -59, -60
- C=C(O)OC=CCCC: CCCC=COC(C)=O, -107, -109
- NCNS(=O)(=O)C=C(O)O: NCNS(=O)(=O)CC(=O)O, -62, -62
- CC#CC(O)C(O)=CO: CC#CC(O)C(=O)CO, -36, -37
- CC#CC(=O)C(O)CO: CC#CC(O)C(=O)CO, 12, 10
- CC#CC(O)C(O)C=O: CC#CC(O)C(=O)CO, -5, -8
- CC#CC(O)=C(O)CO: CC#CC(O)C(=O)CO, -17, -18
- O=P(O)(O)OC1CC(=[N+]([O-])O)CO1: O=[N+]([O-])C1COC(OP(=O)(O)O)C1, -51, -48
- C=CC(=O)C=C(O)C(F)F: C=CC(=O)CC(=O)C(F)F, 18, 15
- C=CC(=O)CC(O)=C(F)F: C=CC(=O)CC(=O)C(F)F, -56, -57
- C=CC(O)=CC(=O)C(F)F: C=CC(=O)CC(=O)C(F)F, 23, 20
- C=CC(O)=CC(O)=C(F)F: C=CC(=O)CC(=O)C(F)F, -69, -71